# Calculated conformers (gas phase, atoms numbered as in the SMILES, hydrogens last, ±0.1 kcal/mol)

## O=C(O)[C@]1(O[C@@H]2CCCN2)CNC[C@H]1F

conformer,shape,relative energy (kcal/mol)
1,O1-C2-O3-H16 178°; O1-C2-C4-O5 -171°; C2-C4-O5-C6 -166°; C4-O5-C6-C7 -156°; hydrogen bond O3-H···O5 1.85 Å,0.00
2,O1-C2-O3-H16 178°; O1-C2-C4-O5 -167°; C2-C4-O5-C6 -157°; C4-O5-C6-C7 -151°; hydrogen bond O3-H···O5 1.86 Å,0.18
3,O1-C2-O3-H16 179°; O1-C2-C4-O5 -147°; C2-C4-O5-C6 56°; C4-O5-C6-C7 156°; hydrogen bond O3-H···O5 2.15 Å,0.74
4,O1-C2-O3-H16 178°; O1-C2-C4-O5 -174°; C2-C4-O5-C6 -177°; C4-O5-C6-C7 -171°; hydrogen bond O3-H···O5 1.85 Å,1.54
5,O1-C2-O3-H16 178°; O1-C2-C4-O5 -158°; C2-C4-O5-C6 72°; C4-O5-C6-C7 -123°; hydrogen bond O3-H···O5 2.05 Å,2.24

## O=C(O)[C@]1(O[C@@H]2CCCN2)CNC[C@@H]1F

conformer,shape,relative energy (kcal/mol)
1,O1-C2-O3-H16 0°; O1-C2-C4-O5 143°; C2-C4-O5-C6 -73°; C4-O5-C6-C7 161°,0.00
2,O1-C2-O3-H16 176°; O1-C2-C4-O5 -14°; C2-C4-O5-C6 70°; C4-O5-C6-C7 -154°; hydrogen bond O3-H···N12 1.81 Å,1.55
3,O1-C2-O3-H16 2°; O1-C2-C4-O5 142°; C2-C4-O5-C6 -57°; C4-O5-C6-C7 -120°,2.14
4,O1-C2-O3-H16 -167°; O1-C2-C4-O5 172°; C2-C4-O5-C6 -66°; C4-O5-C6-C7 -147°; hydrogen bond O3-H···N10 1.79 Å; hydrogen bond O3-H···O5 2.27 Å,2.46
5,O1-C2-O3-H16 -3°; O1-C2-C4-O5 -26°; C2-C4-O5-C6 73°; C4-O5-C6-C7 -145°,4.26

## CC(C)(C)/C=N/C(=O)Cc1ccc(F)cc1

conformer,shape,relative energy (kcal/mol)
1,C1-C2-C5-N6 -124°; C5-N6-C7-O8 -72°; N6-C7-C9-C10 -64°; C7-C9-C10-C11 105°,0.00
2,C1-C2-C5-N6 2°; C5-N6-C7-O8 66°; N6-C7-C9-C10 57°; C7-C9-C10-C11 76°,0.01
3,C1-C2-C5-N6 -1°; C5-N6-C7-O8 45°; N6-C7-C9-C10 -84°; C7-C9-C10-C11 -81°,1.33